# Proton affinities (computed, isolated molecules, 298.15 K, from a machine-learned potential, ±0.5 kcal/mol)

## Cc1noc(F)n1

ion formed: atom | proton affinity (kcal/mol)
- Cc1noc(F)[nH+]1: N | 191.8
- Cc1nc(F)o[nH+]1: N | 190.5

## Cc1nocc1B(O)O

- Cc1[nH+]occ1B(O)O: N | 214.4
- Cc1nocc1B(O)[OH2+]: O | 177.7

## Cc1nonc1Cl

- Cc1[nH+]onc1Cl: N | 188.0
- Cc1no[nH+]c1Cl: N | 186.9

## Cc1nonc1NB(O)O

- Cc1no[nH+]c1NB(O)O: N | 206.4
- Cc1[nH+]onc1NB(O)O: N | 194.8
- Cc1nonc1[NH2+]B(O)O: N | 185.0

## Cc1nsc(CCO)n1

- Cc1nsc(CCO)[nH+]1: N | 220.8
- Cc1nc(CCO)s[nH+]1: N | 216.8